Bond strengths of CCc1cccnc1CO, computed (isolated molecules, 298.15 K, ±2 kJ/mol)

bond	radicals formed	bond dissociation enthalpy (kJ/mol)
C-C	[CH3] (methyl radical) + [CH2]c1cccnc1CO	325
C-H	CCc1cccnc1[CH]O + [H] (hydrogen atom)	333
C-O	[CH2]c1ncccc1CC + [OH] (hydroxyl radical)	356
C-H	C[CH]c1cccnc1CO + [H] (hydrogen atom)	365
C-C	CCc1[c]nccc1 + [CH2]O	407
C-H	[CH2]Cc1cccnc1CO + [H] (hydrogen atom)	425
C-C	[CH2]C (ethyl radical) + OCc1[c]cccn1	431
C-H	CCc1cc[c]nc1CO + [H] (hydrogen atom)	454
O-H	CCc1cccnc1C[O] + [H] (hydrogen atom)	454
C-H	CCc1[c]ccnc1CO + [H] (hydrogen atom)	468
C-H	CCc1c[c]cnc1CO + [H] (hydrogen atom)	476